**Isomers (calculated, isolated molecules, 298.15 K)**

C7H8N2O (±0.5 kcal/mol)

isomer	ΔH relative to the lowest isomer listed (kcal/mol)
Cc1ccc(C(N)=O)nc1	0.0
CC(=O)c1ccc(N)cn1	15.0

C16H21NO3S3 (±1 kcal/mol)

isomer	ΔH relative to the lowest isomer listed (kcal/mol)
O=S(=O)(Nc1ccccc1)[C@H]1C[C@H]2CC[C@@H]3CSC[C@@]32[C@@H](O)S1	0.0
CCc1ccc(SC[C@H](Cc2ccsc2S(C)(=O)=O)C(C)=O)[nH]1	15.9

C10H16O (±0.2 kcal/mol)

isomer	ΔH relative to the lowest isomer listed (kcal/mol)
C1CC1[C@H]1CO[C@@H](C2CC2)C1	0.0
C1CC1[C@H]1CO[C@H](C2CC2)C1	0.2